# Computed bonds broken and formed (gas phase, 298.15 K, bond dissociation enthalpies in kcal/mol, from a machine-learned potential, ±0.6 kcal/mol)

C[Si](C)(C)c1ccc(C(=O)O)[nH]1 + O (water) -> C[Si](C)(C)c1ccc(O)[nH]1 + O=CO (formic acid)
Broken: C-C in C[Si](C)(C)c1ccc(C(=O)O)[nH]1 117.2, O-H in O (water) 118.6
Formed: C-O in C[Si](C)(C)c1ccc(O)[nH]1 115.6, C-H in O=CO (formic acid) 98.4
ΔH = 235.8 - 214.0 = 21.8 kcal/mol

C#Cc1nc(C)nn1C + ClCl (chlorine) -> Cl (hydrogen chloride) + C#Cc1nc(CCl)nn1C
Broken: H-C in C#Cc1nc(C)nn1C 93.3, Cl-Cl in ClCl (chlorine) 57.8
Formed: H-Cl in Cl (hydrogen chloride) 103.0, C-Cl in C#Cc1nc(CCl)nn1C 73.0
ΔH = 151.1 - 176.0 = -24.9 kcal/mol

CSc1cccc(-c2ccccc2)c1 + F (hydrogen fluoride) -> CSc1cccc(F)c1 + c1ccccc1 (benzene)
Broken: C-C in CSc1cccc(-c2ccccc2)c1 117.9, F-H in F (hydrogen fluoride) 136.3
Formed: C-F in CSc1cccc(F)c1 126.4, C-H in c1ccccc1 (benzene) 112.6
ΔH = 254.2 - 239.0 = 15.2 kcal/mol